## Conformers (computed, isolated molecules, atoms numbered as in the SMILES, hydrogens last, ±0.004 eV)

### OCC[C@H]1C=C1Oc1ccccc1

conformer: shape | relative energy (eV)
1: H14-O1-C2-C3 -56°; O1-C2-C3-C4 68°; C2-C3-C4-C5 -142°; C5-C6-O7-C8 -2°; C6-O7-C8-C9 168° | 0.000
2: H14-O1-C2-C3 172°; O1-C2-C3-C4 -61°; C2-C3-C4-C5 -142°; C5-C6-O7-C8 -174°; C6-O7-C8-C9 -151° | 0.059
3: H14-O1-C2-C3 171°; O1-C2-C3-C4 -61°; C2-C3-C4-C5 -143°; C5-C6-O7-C8 -176°; C6-O7-C8-C9 -146° | 0.060
4: H14-O1-C2-C3 -59°; O1-C2-C3-C4 -179°; C2-C3-C4-C5 81°; C5-C6-O7-C8 0°; C6-O7-C8-C9 179° | 0.074
5: H14-O1-C2-C3 62°; O1-C2-C3-C4 61°; C2-C3-C4-C5 84°; C5-C6-O7-C8 0°; C6-O7-C8-C9 -178° | 0.081

### OCC[C@H]1C=C1c1ccco1

1: H12-O1-C2-C3 80°; O1-C2-C3-C4 -55°; C2-C3-C4-C5 -117°; C5-C6-C7-C8 3° | 0.000
2: H12-O1-C2-C3 179°; O1-C2-C3-C4 64°; C2-C3-C4-C5 -167°; C5-C6-C7-C8 174° | 0.001
3: H12-O1-C2-C3 -62°; O1-C2-C3-C4 -54°; C2-C3-C4-C5 -119°; C5-C6-C7-C8 -176° | 0.009
4: H12-O1-C2-C3 -64°; O1-C2-C3-C4 61°; C2-C3-C4-C5 74°; C5-C6-C7-C8 180° | 0.026
5: H12-O1-C2-C3 -179°; O1-C2-C3-C4 -177°; C2-C3-C4-C5 -146°; C5-C6-C7-C8 -1° | 0.054